## Bond dissociation enthalpies (calculated, isolated molecules, 298.15 K, machine-learned potential, ±0.4 kcal/mol)

### Nc1ccc(S)nn1

bond: radicals formed; bond dissociation enthalpy (kcal/mol)
S-H: Nc1ccc([S])nn1 + [H] (hydrogen atom); 83.2
C-S: Nc1cc[c]nn1 + [SH] (sulfanyl radical); 85.9
N-H: [NH]c1ccc(S)nn1 + [H] (hydrogen atom); 93.8
C-N: [NH2] (amino radical) + Sc1cc[c]nn1; 105.9
C-H: Nc1[c]cc(S)nn1 + [H] (hydrogen atom); 111.0
C-H: Nc1c[c]c(S)nn1 + [H] (hydrogen atom); 111.6

### Nc1cccnn1

N-H: [NH]c1cccnn1 + [H] (hydrogen atom); 96.2
C-N: [NH2] (amino radical) + [c]1cccnn1; 106.1
C-H: Nc1cc[c]nn1 + [H] (hydrogen atom); 109.5
C-H: Nc1[c]ccnn1 + [H] (hydrogen atom); 110.5
C-H: Nc1c[c]cnn1 + [H] (hydrogen atom); 111.3